Conformers, computed (gas phase, atoms numbered as in the SMILES, hydrogens last, from a machine-learned potential, ±0.1 kcal/mol):

CS[C@@H]1SCCC[C@H]1S(N)(=O)=O

| conformer | shape | relative energy (kcal/mol) |
| --- | --- | --- |
| 1 | C1-S2-C3-S4 67°; C7-C8-S9-N10 -159°; C8-S9-N10-H24 141°; S2 on C3 equatorial; S9 on C8 equatorial | 0.00 |
| 2 | C1-S2-C3-S4 -85°; C7-C8-S9-N10 -161°; C8-S9-N10-H24 -58°; S2 on C3 equatorial; S9 on C8 equatorial | 0.17 |
| 3 | C1-S2-C3-S4 -64°; C7-C8-S9-N10 -70°; C8-S9-N10-H24 -107°; S2 on C3 axial; S9 on C8 axial | 1.19 |
| 4 | C1-S2-C3-S4 -62°; C7-C8-S9-N10 -179°; C8-S9-N10-H24 113°; S2 on C3 axial; S9 on C8 axial | 1.92 |
| 5 | C1-S2-C3-S4 72°; C7-C8-S9-N10 -44°; C8-S9-N10-H24 -126°; S2 on C3 equatorial; S9 on C8 equatorial | 2.85 |

CS[C@@H]1SO[C@H](COc2ncco2)[C@@H]1Cl

| conformer | shape | relative energy (kcal/mol) |
| --- | --- | --- |
| 1 | C1-S2-C3-S4 50°; O5-C6-C7-O8 78°; C6-C7-O8-C9 77°; C7-O8-C9-N10 -2° | 0.00 |
| 2 | C1-S2-C3-S4 51°; O5-C6-C7-O8 -172°; C6-C7-O8-C9 -77°; C7-O8-C9-N10 4° | 0.51 |
| 3 | C1-S2-C3-S4 51°; O5-C6-C7-O8 179°; C6-C7-O8-C9 178°; C7-O8-C9-N10 1° | 0.57 |
| 4 | C1-S2-C3-S4 -168°; O5-C6-C7-O8 85°; C6-C7-O8-C9 76°; C7-O8-C9-N10 -2° | 0.62 |
| 5 | C1-S2-C3-S4 -69°; O5-C6-C7-O8 -175°; C6-C7-O8-C9 -80°; C7-O8-C9-N10 3° | 1.27 |

CS[C@@H]1SO[C@H](COc2ncco2)[C@H]1Cl

| conformer | shape | relative energy (kcal/mol) |
| --- | --- | --- |
| 1 | C1-S2-C3-S4 53°; O5-C6-C7-O8 -66°; C6-C7-O8-C9 179°; C7-O8-C9-N10 1° | 0.00 |
| 2 | C1-S2-C3-S4 53°; O5-C6-C7-O8 -63°; C6-C7-O8-C9 102°; C7-O8-C9-N10 15° | 0.50 |
| 3 | C1-S2-C3-S4 55°; O5-C6-C7-O8 73°; C6-C7-O8-C9 -179°; C7-O8-C9-N10 0° | 1.07 |
| 4 | C1-S2-C3-S4 56°; O5-C6-C7-O8 65°; C6-C7-O8-C9 78°; C7-O8-C9-N10 2° | 1.15 |
| 5 | C1-S2-C3-S4 -175°; O5-C6-C7-O8 -54°; C6-C7-O8-C9 -98°; C7-O8-C9-N10 5° | 1.33 |

CS[C@@H]1Sc2ccsc2[C@@H]1OC/C=N\O

| conformer | shape | relative energy (kcal/mol) |
| --- | --- | --- |
| 1 | C1-S2-C3-S4 63°; C9-C10-O11-C12 167°; C10-O11-C12-C13 -177°; O11-C12-C13-N14 179°; C13-N14-O15-H26 179° | 0.00 |
| 2 | C1-S2-C3-S4 -65°; C9-C10-O11-C12 -48°; C10-O11-C12-C13 -179°; O11-C12-C13-N14 -178°; C13-N14-O15-H26 180° | 0.31 |
| 3 | C1-S2-C3-S4 62°; C9-C10-O11-C12 169°; C10-O11-C12-C13 -70°; O11-C12-C13-N14 106°; C13-N14-O15-H26 179° | 0.50 |
| 4 | C1-S2-C3-S4 -64°; C9-C10-O11-C12 172°; C10-O11-C12-C13 -70°; O11-C12-C13-N14 107°; C13-N14-O15-H26 179° | 1.44 |

CS[C@@H]1Sc2ccsc2[C@H]1OC/C=N/O

| conformer | shape | relative energy (kcal/mol) |
| --- | --- | --- |
| 1 | C1-S2-C3-S4 61°; C9-C10-O11-C12 52°; C10-O11-C12-C13 -177°; O11-C12-C13-N14 -123°; C13-N14-O15-H26 -179° | 0.00 |
| 2 | C1-S2-C3-S4 61°; C9-C10-O11-C12 49°; C10-O11-C12-C13 174°; O11-C12-C13-N14 123°; C13-N14-O15-H26 179° | 0.22 |
| 3 | C1-S2-C3-S4 61°; C9-C10-O11-C12 -161°; C10-O11-C12-C13 77°; O11-C12-C13-N14 -119°; C13-N14-O15-H26 -180° | 0.55 |
| 4 | C1-S2-C3-S4 59°; C9-C10-O11-C12 -73°; C10-O11-C12-C13 179°; O11-C12-C13-N14 124°; C13-N14-O15-H26 179° | 0.58 |
| 5 | C1-S2-C3-S4 61°; C9-C10-O11-C12 -165°; C10-O11-C12-C13 178°; O11-C12-C13-N14 125°; C13-N14-O15-H26 179° | 0.94 |

CS[C@@H]1c2c(csc2Cl)N[C@H]1C

| conformer | shape | relative energy (kcal/mol) |
| --- | --- | --- |
| 1 | C1-S2-C3-C4 51° | 0.00 |
| 2 | C1-S2-C3-C4 -62° | 0.97 |
| 3 | C1-S2-C3-C4 -173° | 1.57 |